Calculated bond dissociation enthalpy by substituent (gas phase, 298.15 K, from a machine-learned potential, ±0.02 eV):

substituent: molecule | product | bond dissociation enthalpy (eV)
dimethylamino: C#CCNS(=O)(=O)CN(C)C | C#CC[NH] + CN(C)C[S](=O)=O | 2.836
hydroxy: C#CCNS(=O)(=O)CO | C#CC[NH] + O=[S](=O)CO | 3.180
hydroxymethyl: C#CCNS(=O)(=O)CCO | C#CC[NH] + O=[S](=O)CCO | 3.219
formyl: C#CCNS(=O)(=O)CC=O | C#CC[NH] + O=CC[S](=O)=O | 3.315
mercapto: C#CCNS(=O)(=O)CS | C#CC[NH] + O=[S](=O)CS | 3.332
aminomethyl: C#CCNS(=O)(=O)CCN | C#CC[NH] + NCC[S](=O)=O | 3.337
chloro: C#CCNS(=O)(=O)CCl | C#CC[NH] + O=[S](=O)CCl | 3.353
cyano: C#CCNS(=O)(=O)CC#N | C#CC[NH] + N#CC[S](=O)=O | 3.396